**Tautomers (calculated, gas phase, 298.15 K, machine-learned potential, ±0.02 eV)**

{"tautomer_a": "CP(C)(=O)C=CC=CO", "tautomer_b": "CP(C)(=O)C=CCC=O", "delta_h_a_to_b_ev": -0.124, "delta_g_a_to_b_ev": -0.116}
{"tautomer_a": "C=C(O)Nc1ccc(C(C)C)nn1", "tautomer_b": "CC(=O)Nc1ccc(C(C)C)nn1", "delta_h_a_to_b_ev": -0.958, "delta_g_a_to_b_ev": -0.995}
{"tautomer_a": "C=C(O)N=c1ccc(C(C)C)n[nH]1", "tautomer_b": "CC(=O)Nc1ccc(C(C)C)nn1", "delta_h_a_to_b_ev": -1.225, "delta_g_a_to_b_ev": -1.263}
{"tautomer_a": "CC(O)=Nc1ccc(C(C)C)nn1", "tautomer_b": "CC(=O)Nc1ccc(C(C)C)nn1", "delta_h_a_to_b_ev": -0.222, "delta_g_a_to_b_ev": -0.264}
{"tautomer_a": "CC(=O)N=c1ccc(C(C)C)n[nH]1", "tautomer_b": "CC(=O)Nc1ccc(C(C)C)nn1", "delta_h_a_to_b_ev": -0.161, "delta_g_a_to_b_ev": -0.186}
{"tautomer_a": "NC(=O)C(CCCO)=NO", "tautomer_b": "NC(=O)C(CCCO)N=O", "delta_h_a_to_b_ev": 0.885, "delta_g_a_to_b_ev": 0.878}
{"tautomer_a": "N=C(O)C(CCCO)=NO", "tautomer_b": "NC(=O)C(CCCO)N=O", "delta_h_a_to_b_ev": 0.194, "delta_g_a_to_b_ev": 0.206}
{"tautomer_a": "N=C(O)C(CCCO)N=O", "tautomer_b": "NC(=O)C(CCCO)N=O", "delta_h_a_to_b_ev": -0.670, "delta_g_a_to_b_ev": -0.625}
{"tautomer_a": "C=C(O)c1cnc(CN)nc1", "tautomer_b": "CC(=O)c1cnc(CN)nc1", "delta_h_a_to_b_ev": -0.492, "delta_g_a_to_b_ev": -0.510}
{"tautomer_a": "OC=C1C=CC2=C(C1)N=CC2=S", "tautomer_b": "O=Cc1ccc2c(S)c[nH]c2c1", "delta_h_a_to_b_ev": -2.082, "delta_g_a_to_b_ev": -2.080}
{"tautomer_a": "O=Cc1ccc2c(c1)=NCC=2S", "tautomer_b": "O=Cc1ccc2c(S)c[nH]c2c1", "delta_h_a_to_b_ev": -1.125, "delta_g_a_to_b_ev": -1.106}
{"tautomer_a": "O=CC1C=C2N=CC(=S)C2=CC1", "tautomer_b": "O=Cc1ccc2c(S)c[nH]c2c1", "delta_h_a_to_b_ev": -1.798, "delta_g_a_to_b_ev": -1.799}
{"tautomer_a": "O=CC1=CC2=NCC(=S)C2C=C1", "tautomer_b": "O=Cc1ccc2c(S)c[nH]c2c1", "delta_h_a_to_b_ev": -1.898, "delta_g_a_to_b_ev": -1.898}
{"tautomer_a": "CC#CCC(=C(O)O)N(C)C", "tautomer_b": "CC#CCC(C(=O)O)N(C)C", "delta_h_a_to_b_ev": -0.944, "delta_g_a_to_b_ev": -0.910}